Computed conformers (isolated molecules, atoms numbered as in the SMILES, hydrogens last, ±0.1 kcal/mol):

C1=N[C@@H]1Cc1ccccc1

| conformer | shape | relative energy (kcal/mol) |
| --- | --- | --- |
| 1 | N2-C3-C4-C5 89°; C3-C4-C5-C6 117° | 0.00 |
| 2 | N2-C3-C4-C5 -153°; C3-C4-C5-C6 -86° | 0.22 |

C1=N[C@@H]1Oc1ccccc1

| conformer | shape | relative energy (kcal/mol) |
| --- | --- | --- |
| 1 | N2-C3-O4-C5 90°; C3-O4-C5-C6 -20° | 0.00 |
| 2 | N2-C3-O4-C5 -153°; C3-O4-C5-C6 -176° | 1.92 |

CC(=O)O[C@@H]1C=N1

| conformer | shape | relative energy (kcal/mol) |
| --- | --- | --- |
| 1 | C1-C2-O4-C5 180°; C2-O4-C5-C6 -84° | 0.00 |
| 2 | C1-C2-O4-C5 -2°; C2-O4-C5-C6 140° | 3.88 |
| 3 | C1-C2-O4-C5 -1°; C2-O4-C5-C6 -103° | 6.58 |

CC(C)[C@@H]1C=N1

| conformer | shape | relative energy (kcal/mol) |
| --- | --- | --- |
| 1 | C1-C2-C4-C5 141° | 0.00 |
| 2 | C1-C2-C4-C5 -102° | 0.06 |

COC(=O)[C@@H]1C=N1

| conformer | shape | relative energy (kcal/mol) |
| --- | --- | --- |
| 1 | C1-O2-C3-O4 0°; O2-C3-C5-C6 -162° | 0.00 |
| 2 | C1-O2-C3-O4 -2°; O2-C3-C5-C6 20° | 0.47 |

COc1ccc([C@@H]2C=N2)cc1

| conformer | shape | relative energy (kcal/mol) |
| --- | --- | --- |
| 1 | C1-O2-C3-C4 -179°; C5-C6-C7-C8 22° | 0.00 |
| 2 | C1-O2-C3-C4 -1°; C5-C6-C7-C8 26° | 0.00 |